Geometry and vibrations (computed, gas phase, Å, at the energy minimum)

FC(F)(F)c1coc(S)n1, C4H2F3NOS

Harmonic vibrations (cm^-1): 47, 109, 131, 228, 231, 281, 332, 412, 429, 532, 553, 601, 677, 732, 757, 801, 909, 972, 982, 1128, 1141, 1205, 1206, 1224, 1323, 1398, 1556, 1660, 2724, 3316
Zero-point energy: 39.5 kcal/mol
Entropy at 298.15 K (vibrations below 60 cm^-1 counted as 60): 392.1 J/(mol K)
Rotational constants (GHz): 2.966, 0.606, 0.552

12
FC(F)(F)c1coc(S)n1
F 2.559 0.581 -0.451
F 1.293 1.915 -1.581
S -1.791 -2.058 1.924
C 1.413 0.661 -1.128
H -1.109 2.086 -0.164
C -0.992 -0.861 0.950
O -1.623 0.333 0.855
F 1.520 -0.144 -2.185
H -0.829 -2.959 1.704
N 0.121 -0.945 0.302
C 0.245 0.309 -0.280
C -0.806 1.082 0.054

COC(=O)[C@@H]1NC(=O)[C@@H]1O, C5H7NO4

Harmonic vibrations (cm^-1): 32, 58, 125, 156, 207, 234, 244, 330, 369, 400, 451, 477, 519, 702, 724, 781, 819, 846, 922, 974, 1007, 1082, 1154, 1176, 1186, 1196, 1217, 1248, 1288, 1309, 1366, 1414, 1452, 1483, 1498, 1507, 1787, 1873, 3072, 3121, 3130, 3157, 3190, 3624, 3784
Zero-point energy: 81.0 kcal/mol
Entropy at 298.15 K (vibrations below 60 cm^-1 counted as 60): 409.6 J/(mol K)
Rotational constants (GHz): 2.987, 0.860, 0.805

17
COC(=O)[C@@H]1NC(=O)[C@@H]1O
O 0.960 -0.753 1.399
H -0.887 -0.969 -1.653
N -0.491 1.990 -0.357
O -1.149 -0.651 0.626
H 1.472 -2.214 2.691
C 0.470 0.914 -0.188
H -0.224 -1.670 2.838
C -0.903 1.632 -1.620
H 1.471 1.225 0.097
H 0.254 -2.703 1.479
C 0.582 -1.916 2.152
C -0.018 -0.230 0.662
H -0.964 2.546 0.337
C 0.235 0.585 -1.717
H 1.067 0.928 -2.326
O -0.073 -0.708 -2.098
O -1.802 1.994 -2.323

NC(=O)CC(=O)NCO, C4H8N2O3

Harmonic vibrations (cm^-1): 38, 57, 104, 124, 197, 242, 286, 346, 406, 477, 512, 546, 588, 629, 673, 702, 773, 866, 919, 970, 1059, 1090, 1094, 1110, 1200, 1277, 1290, 1310, 1409, 1415, 1447, 1466, 1510, 1574, 1633, 1729, 1755, 3064, 3065, 3140, 3150, 3543, 3610, 3753, 3792
Zero-point energy: 85.7 kcal/mol
Entropy at 298.15 K (vibrations below 60 cm^-1 counted as 60): 407.0 J/(mol K)
Rotational constants (GHz): 3.090, 0.943, 0.827

17
NC(=O)CC(=O)NCO
C -1.152 -1.443 -0.331
C 0.732 0.072 0.510
H -0.281 -1.452 1.586
H 0.830 -2.031 0.345
H -1.954 -2.695 -1.713
H -1.053 0.973 0.239
H 1.984 2.047 -0.768
H 1.155 2.606 1.227
O -2.067 -0.635 -0.334
H -0.396 -3.186 -1.136
O 1.952 0.167 0.539
N -0.085 1.142 0.474
C 0.508 2.455 0.364
N -1.167 -2.549 -1.107
C 0.062 -1.294 0.562
O 1.225 2.636 -0.828
H -0.293 3.187 0.372

C[S@@](=O)C[C@@H](CO)[Si](C)(C)C, C7H18O2SSi

Harmonic vibrations (cm^-1): 22, 43, 86, 92, 127, 144, 162, 163, 171, 178, 202, 206, 215, 218, 233, 260, 320, 370, 375, 397, 424, 625, 678, 688, 694, 698, 701, 725, 734, 767, 806, 843, 860, 863, 883, 890, 958, 974, 1028, 1080, 1090, 1099, 1156, 1184, 1271, 1288, 1292, 1296, 1300, 1336, 1355, 1405, 1435, 1456, 1459, 1460, 1461, 1468, 1473, 1474, 1477, 1478, 1503, 2994, 3010, 3017, 3025, 3026, 3030, 3044, 3077, 3082, 3106, 3107, 3109, 3110, 3112, 3118, 3150, 3160, 3643
Zero-point energy: 153.0 kcal/mol
Entropy at 298.15 K (vibrations below 60 cm^-1 counted as 60): 530.8 J/(mol K)
Rotational constants (GHz): 1.233, 0.479, 0.399

29
C[S@@](=O)C[C@@H](CO)[Si](C)(C)C
H 1.411 -1.800 -0.009
H -1.592 -1.204 -2.897
H 1.184 1.218 0.233
H -1.684 -1.632 -1.192
C 0.710 0.240 0.081
C -0.981 -0.207 3.819
Si -0.274 0.388 -1.534
H -2.403 1.308 -0.607
H -0.239 -2.024 -2.123
H 2.575 -0.946 1.721
H 1.377 1.888 -2.618
C -1.014 -1.271 -1.974
H -2.141 1.827 -2.265
H 1.631 0.220 -3.128
C -1.642 1.644 -1.312
H -1.061 0.684 1.268
H -1.675 0.617 3.668
H -0.655 -1.047 1.198
S 0.521 0.090 2.886
H 0.303 1.154 -3.807
O 2.892 -0.638 0.858
H -1.412 -1.154 3.498
H -1.251 2.599 -0.956
H -0.691 -0.265 4.865
C -0.238 -0.036 1.247
O 1.349 -1.139 3.085
C 0.869 0.963 -2.894
H 2.294 -0.685 -1.048
C 1.836 -0.791 -0.064

C[S@@](=O)C[C@H](CO)[Si](C)(C)C, C7H18O2SSi

Harmonic vibrations (cm^-1): 21, 58, 101, 112, 132, 146, 158, 162, 173, 186, 207, 218, 239, 245, 253, 280, 299, 342, 374, 396, 464, 626, 663, 678, 698, 700, 703, 736, 767, 787, 807, 828, 860, 863, 881, 892, 958, 978, 1032, 1083, 1092, 1100, 1162, 1195, 1280, 1290, 1292, 1299, 1307, 1335, 1358, 1405, 1440, 1456, 1459, 1460, 1461, 1471, 1473, 1478, 1482, 1494, 1504, 2995, 3016, 3024, 3025, 3027, 3029, 3042, 3077, 3079, 3106, 3107, 3109, 3110, 3112, 3118, 3148, 3161, 3546
Zero-point energy: 153.3 kcal/mol
Entropy at 298.15 K (vibrations below 60 cm^-1 counted as 60): 523.6 J/(mol K)
Rotational constants (GHz): 1.296, 0.476, 0.433

29
C[S@@](=O)C[C@H](CO)[Si](C)(C)C
H 2.197 1.494 1.312
H 2.487 0.042 -2.708
H -0.884 -0.398 3.351
H -2.886 -1.179 0.132
H -2.270 -0.139 2.230
H 0.822 -0.491 -2.924
H 3.342 1.432 -0.024
S -1.172 -2.213 1.834
C 2.501 0.914 0.438
O -2.844 -0.276 -0.232
H 0.243 3.066 -0.656
H 0.858 -1.152 1.453
Si 1.097 0.741 -0.786
H -0.097 2.371 -2.240
H -0.692 0.742 0.855
C 0.646 2.429 -1.445
C -0.410 -0.002 0.100
H 2.867 -0.053 0.786
C 0.002 -1.301 0.789
H 1.898 -1.369 -1.837
H -2.411 -1.285 3.595
C -1.741 -0.854 2.856
H 1.529 2.923 -1.853
H -1.663 0.755 -1.478
H 0.291 -2.059 0.055
C -1.590 -0.145 -0.865
O -2.336 -2.629 0.993
C 1.621 -0.375 -2.191
H -1.405 -0.988 -1.541

C=C[C@@H]1C[C@@H]2C[C@@]21C(C)(C)C, C11H18

Harmonic vibrations (cm^-1): 34, 73, 119, 179, 205, 241, 246, 275, 290, 315, 316, 362, 382, 402, 431, 467, 538, 587, 691, 715, 814, 826, 866, 891, 932, 943, 951, 952, 958, 990, 997, 1018, 1022, 1023, 1045, 1056, 1067, 1086, 1154, 1155, 1209, 1227, 1246, 1255, 1265, 1284, 1304, 1324, 1336, 1396, 1398, 1406, 1426, 1468, 1486, 1488, 1490, 1496, 1508, 1509, 1516, 1528, 1687, 3024, 3026, 3030, 3049, 3076, 3099, 3100, 3104, 3107, 3112, 3113, 3120, 3120, 3137, 3149, 3188, 3224, 3231
Zero-point energy: 164.2 kcal/mol
Entropy at 298.15 K (vibrations below 60 cm^-1 counted as 60): 440.5 J/(mol K)
Rotational constants (GHz): 1.507, 0.942, 0.753

29
C=C[C@@H]1C[C@@H]2C[C@@]21C(C)(C)C
C -1.393 1.553 -0.283
H -1.902 1.466 2.446
H 0.086 2.624 1.779
H 0.704 -1.841 2.017
H -1.602 -1.857 0.952
C 0.581 -1.659 0.959
H -2.215 0.941 -0.658
H 0.775 0.008 -4.257
C 0.495 1.710 1.346
C 1.096 0.143 -3.234
H 1.178 2.000 0.548
C -0.754 -1.791 0.287
C -0.058 -0.460 0.259
H 1.714 0.352 -0.720
C 1.042 -0.498 -0.823
H -0.734 1.781 -1.121
C 1.665 -1.741 -0.106
H 2.668 -1.532 0.258
H 1.680 -2.666 -0.685
H 1.068 1.193 2.117
H -1.103 -0.076 2.753
H -2.484 0.008 1.648
H -0.840 -2.394 -0.609
H -0.084 -1.407 -2.487
H -1.807 2.490 0.092
C 0.633 -0.627 -2.249
H 1.814 0.930 -3.038
C -1.588 0.529 1.984
C -0.636 0.820 0.825